Conformers (calculated, gas phase, atoms numbered as in the SMILES, hydrogens last, ±0.1 kcal/mol)

**C=C[C@H]1C[C@H]2C[C@@H](C(=O)OC)C[C@H]2CS1**

conformer: shape, relative energy (kcal/mol)
1: C1-C2-C3-C4 123°; C6-C7-C8-O9 74°; C7-C8-O10-C11 177°, 0.00
2: C1-C2-C3-C4 123°; C6-C7-C8-O9 53°; C7-C8-O10-C11 -180°, 0.01
3: C1-C2-C3-C4 123°; C6-C7-C8-O9 -123°; C7-C8-O10-C11 -180°, 0.79
4: C1-C2-C3-C4 128°; C6-C7-C8-O9 27°; C7-C8-O10-C11 -176°, 1.83

**C=C[C@H]1C[C@H]2C[C@H]([Si](C)(C)C)[C@H]2CC[C@H]1O**

1: C1-C2-C3-C4 -19°; C6-C7-Si8-C9 -169°; C14-C15-O16-H42 177°, 0.00
2: C1-C2-C3-C4 -18°; C6-C7-Si8-C9 68°; C14-C15-O16-H42 174°, 0.32
3: C1-C2-C3-C4 -135°; C6-C7-Si8-C9 69°; C14-C15-O16-H42 175°, 1.11
4: C1-C2-C3-C4 -140°; C6-C7-Si8-C9 -52°; C14-C15-O16-H42 174°, 1.67
5: C1-C2-C3-C4 117°; C6-C7-Si8-C9 69°; C14-C15-O16-H42 52°, 2.04

**C=C[C@H]1C[C@H]2C[C@H]([Si](C)(C)C)[C@H]2CC[C@@H]1O**

1: C1-C2-C3-C4 130°; C6-C7-Si8-C9 70°; C14-C15-O16-H42 -168°, 0.00
2: C1-C2-C3-C4 128°; C6-C7-Si8-C9 -55°; C14-C15-O16-H42 -170°, 0.15
3: C1-C2-C3-C4 130°; C6-C7-Si8-C9 -171°; C14-C15-O16-H42 -169°, 0.37
4: C1-C2-C3-C4 -106°; C6-C7-Si8-C9 -54°; C14-C15-O16-H42 -171°, 1.60
5: C1-C2-C3-C4 -10°; C6-C7-Si8-C9 -47°; C14-C15-O16-H42 51°, 2.61

**C=C[C@H]1C[C@H]2C[C@H]([Si](C)(C)C)[C@@H]2CC[C@H]1O**

1: C1-C2-C3-C4 -11°; C6-C7-Si8-C9 -52°; C14-C15-O16-H42 180°, 0.00
2: C1-C2-C3-C4 128°; C6-C7-Si8-C9 -171°; C14-C15-O16-H42 82°, 0.68
3: C1-C2-C3-C4 131°; C6-C7-Si8-C9 -169°; C14-C15-O16-H42 71°, 0.93
4: C1-C2-C3-C4 114°; C6-C7-Si8-C9 -175°; C14-C15-O16-H42 -64°, 1.21
5: C1-C2-C3-C4 0°; C6-C7-Si8-C9 -170°; C14-C15-O16-H42 -45°, 2.06

**C=C[C@H]1C[C@H]2C[C@H]2CC[C@H](C(F)(F)F)C1**

1: C1-C2-C3-C4 -3°; C9-C10-C11-F12 58°, 0.00
2: C1-C2-C3-C4 116°; C9-C10-C11-F12 -63°, 0.71
3: C1-C2-C3-C4 -136°; C9-C10-C11-F12 56°, 5.32

**C=C[C@H]1C[C@@H]2C[C@H]2CC[C@H](C(F)(F)F)C1**

1: C1-C2-C3-C4 0°; C9-C10-C11-F12 180°, 0.00
2: C1-C2-C3-C4 121°; C9-C10-C11-F12 60°, 1.17
3: C1-C2-C3-C4 -4°; C9-C10-C11-F12 -60°, 3.80
4: C1-C2-C3-C4 -123°; C9-C10-C11-F12 -60°, 3.87
5: C1-C2-C3-C4 7°; C9-C10-C11-F12 49°, 5.15